# Computed acidities (gas phase, 298.15 K, from a machine-learned potential, ±0.02 eV)

## CCC1CCCC(C)N1

| ion formed | atom | deprotonation enthalpy (eV) |
| --- | --- | --- |
| CCC1CCCC(C)[N-]1 | N | 16.738 |

## CCC1CCCC(O)N1

| ion formed | atom | deprotonation enthalpy (eV) |
| --- | --- | --- |
| CCC1CCCC([O-])N1 | O | 16.035 |
| CCC1CCCC(O)[N-]1 | N | 16.420 |

## CCC1CCCC(S)N1

| ion formed | atom | deprotonation enthalpy (eV) |
| --- | --- | --- |
| CCC1CCCC([S-])N1 | S | 15.169 |

## COC1CCCC(O)N1

| ion formed | atom | deprotonation enthalpy (eV) |
| --- | --- | --- |
| COC1CCCC([O-])N1 | O | 16.110 |
| COC1CCCC(O)[N-]1 | N | 16.267 |

## COC1CCCCN1

| ion formed | atom | deprotonation enthalpy (eV) |
| --- | --- | --- |
| COC1CCCC[N-]1 | N | 16.603 |

## CSC1CCCC(N)N1

| ion formed | atom | deprotonation enthalpy (eV) |
| --- | --- | --- |
| CSC1CCCC([NH-])N1 | N | 16.751 |

## CSC1CCCC(S)N1

| ion formed | atom | deprotonation enthalpy (eV) |
| --- | --- | --- |
| CSC1CCCC([S-])N1 | S | 14.949 |